A molecule relaxed and distorted: calculated positions (Å); atoms in the order of the SMILES, hydrogens last

NC[C@H]1CC[C@@H]1CCl:

0.243 eV higher:
Positions:
N1 0.456 0.982 -2.164
C2 -0.731 0.349 -1.585
C3 -0.576 0.369 -0.053
C4 -1.581 -0.536 0.755
C5 -0.398 -0.956 1.659
C6 0.548 -0.582 0.500
C7 1.912 0.006 0.763
Cl8 1.843 1.475 1.790
H9 0.517 1.943 -1.850
H10 0.387 1.015 -3.173
H11 -1.670 0.857 -1.840
H12 -0.796 -0.667 -1.980
H13 -0.505 1.299 0.326
H14 -1.965 -1.383 0.184
H15 -2.413 -0.011 1.217
H16 -0.371 -1.978 2.027
H17 -0.278 -0.265 2.491
H18 0.698 -1.447 -0.154
H19 2.380 0.309 -0.169
H20 2.554 -0.696 1.289

Relaxed:
Positions:
N1 0.456 0.982 -2.164
C2 -0.731 0.349 -1.585
C3 -0.582 0.288 -0.085
C4 -1.581 -0.536 0.755
C5 -0.398 -0.956 1.659
C6 0.548 -0.582 0.500
C7 1.912 0.006 0.763
Cl8 1.843 1.475 1.790
H9 0.517 1.943 -1.850
H10 0.387 1.015 -3.173
H11 -1.670 0.857 -1.840
H12 -0.796 -0.667 -1.980
H13 -0.505 1.299 0.326
H14 -1.965 -1.383 0.184
H15 -2.413 -0.011 1.217
H16 -0.371 -1.978 2.027
H17 -0.278 -0.265 2.491
H18 0.698 -1.447 -0.154
H19 2.380 0.309 -0.169
H20 2.554 -0.696 1.289